Computed bond dissociation enthalpy by substituent (gas phase, 298.15 K, from a machine-learned potential, ±2 kJ/mol)

| substituent | molecule | product | bond dissociation enthalpy (kJ/mol) |
| --- | --- | --- | --- |
| vinyl | C=CCCCCCC | C=C[CH]CCCCC + [H] | 360.2 |
| phenyl | CCCCCCc1ccccc1 | CCCCC[CH]c1ccccc1 + [H] | 371.3 |
| ethynyl | C#CCCCCCC | C#C[CH]CCCCC + [H] | 371.6 |
| formyl | CCCCCCC=O | CCCCC[CH]C=O + [H] | 378.5 |
| acetyl | CCCCCCC(C)=O | CCCCC[CH]C(C)=O + [H] | 383.9 |
| dimethylamino | CCCCCCN(C)C | CCCCC[CH]N(C)C + [H] | 385.2 |
| amino | CCCCCCN | CCCCC[CH]N + [H] | 385.2 |
| methylthio | CCCCCCSC | CCCCC[CH]SC + [H] | 387.5 |
| cyano | CCCCCCC#N | CCCCC[CH]C#N + [H] | 389.9 |
| mercapto | CCCCCCS | CCCCC[CH]S + [H] | 392.6 |
| carbamoyl | CCCCCCC(N)=O | CCCCC[CH]C(N)=O + [H] | 392.8 |
| carboxy | CCCCCCC(=O)O | CCCCC[CH]C(=O)O + [H] | 393.2 |
| acetamido | CCCCCCNC(C)=O | CCCCC[CH]NC(C)=O + [H] | 394.7 |
| methoxycarbonyl | CCCCCCC(=O)OC | CCCCC[CH]C(=O)OC + [H] | 394.8 |
| methoxy | CCCCCCOC | CCCCC[CH]OC + [H] | 395.6 |
| hydroxy | CCCCCCO | CCCCC[CH]O + [H] | 397.5 |
| nitro | CCCCCC[N+](=O)[O-] | CCCCC[CH][N+](=O)[O-] + [H] | 403.4 |
| cyclopropyl | CCCCCCC1CC1 | CCCCC[CH]C1CC1 + [H] | 403.8 |
| nitrosooxy | CCCCCCON=O | CCCCC[CH]ON=O + [H] | 404.0 |
| chloro | CCCCCCCl | CCCCC[CH]Cl + [H] | 408.0 |
| acetoxy | CCCCCCOC(C)=O | CCCCC[CH]OC(C)=O + [H] | 410.5 |
| ethyl | CCCCCCCC | CC[CH]CCCCC + [H] | 411.9 |
| methyl | CCCCCCC | C[CH]CCCCC + [H] | 412.9 |
| bromo | CCCCCCBr | CCCCC[CH]Br + [H] | 412.9 |
| isopropyl | CCCCCCC(C)C | CCCCC[CH]C(C)C + [H] | 413.1 |
| benzyl | CCCCCCCc1ccccc1 | CCCCC[CH]Cc1ccccc1 + [H] | 415.3 |
| aminomethyl | CCCCCCCN | CCCCC[CH]CN + [H] | 415.4 |
| tert-butyl | CCCCCCC(C)(C)C | CCCCC[CH]C(C)(C)C + [H] | 415.7 |
| fluoro | CCCCCCF | CCCCC[CH]F + [H] | 416.6 |
| methylsulfonyloxy | CCCCCCOS(C)(=O)=O | CCCCC[CH]OS(C)(=O)=O + [H] | 417.1 |
| hydroxymethyl | CCCCCCCO | CCCCC[CH]CO + [H] | 418.0 |
| methylsulfonyl | CCCCCCS(C)(=O)=O | CCCCC[CH]S(C)(=O)=O + [H] | 421.9 |
| H | hexane, CCCCCC | [CH2]CCCCC + [H] | 424.0 |
| trifluoromethyl | CCCCCCC(F)(F)F | CCCCC[CH]C(F)(F)F + [H] | 426.9 |

| substituent | molecule | product | bond dissociation enthalpy (kJ/mol) |
| --- | --- | --- | --- |
| 4-methoxyphenyl | COc1ccc(NC(=O)NC2CO2)cc1 | COc1ccc(NC(=O)[N]C2CO2)cc1 + [H] | 414.0 |
| acetamido | CC(=O)NNC(=O)NC1CO1 | CC(=O)NNC(=O)[N]C1CO1 + [H] | 420.0 |
| 4-nitrophenyl | O=C(Nc1ccc([N+](=O)[O-])cc1)NC1CO1 | O=C([N]C1CO1)Nc1ccc([N+](=O)[O-])cc1 + [H] | 422.0 |
| allyl | C=CCNC(=O)NC1CO1 | C=CCNC(=O)[N]C1CO1 + [H] | 423.1 |
| H | NC(=O)NC1CO1 | NC(=O)[N]C1CO1 + [H] | 427.4 |
| carbamoyl | NC(=O)NC(=O)NC1CO1 | NC(=O)NC(=O)[N]C1CO1 + [H] | 430.1 |
| trifluoromethyl | O=C(NC1CO1)NC(F)(F)F | O=C([N]C1CO1)NC(F)(F)F + [H] | 433.6 |
| methoxycarbonyl | COC(=O)NC(=O)NC1CO1 | COC(=O)NC(=O)[N]C1CO1 + [H] | 464.7 |